Effects of one substituent (calculated, gas phase, 298.15 K, machine-learned potential, ±0.03 eV)

Bond dissociation enthalpy

| substituent | molecule | product | bond dissociation enthalpy (eV) |
| --- | --- | --- | --- |
| isopropyl | CC(C)CC(CO)c1ccc(F)cc1 | CC(C)C[CH]c1ccc(F)cc1 + [CH2]O | 3.203 |
| H | CC(CO)c1ccc(F)cc1 | C[CH]c1ccc(F)cc1 + [CH2]O | 3.235 |
| isopropenyl | C=C(C)CC(CO)c1ccc(F)cc1 | C=C(C)C[CH]c1ccc(F)cc1 + [CH2]O | 3.238 |
| aminomethyl | NCCC(CO)c1ccc(F)cc1 | NCC[CH]c1ccc(F)cc1 + [CH2]O | 3.262 |
| propynyl | CC#CCC(CO)c1ccc(F)cc1 | CC#CC[CH]c1ccc(F)cc1 + [CH2]O | 3.290 |
| 4-aminophenyl | Nc1ccc(CC(CO)c2ccc(F)cc2)cc1 | Nc1ccc(C[CH]c2ccc(F)cc2)cc1 + [CH2]O | 3.298 |
| trifluoromethoxy | OCC(COC(F)(F)F)c1ccc(F)cc1 | [CH2]O + Fc1ccc([CH]COC(F)(F)F)cc1 | 3.301 |
| methoxy | COCC(CO)c1ccc(F)cc1 | COC[CH]c1ccc(F)cc1 + [CH2]O | 3.334 |

| substituent | molecule | product | bond dissociation enthalpy (eV) |
| --- | --- | --- | --- |
| tert-butyl | CC(C)CC(N)CC(C)(C)C | CC(C)C[CH]CC(C)(C)C + [NH2] | 3.612 |
| isopropyl | CC(C)CC(N)CC(C)C | CC(C)C[CH]CC(C)C + [NH2] | 3.691 |
| methyl | CCC(N)CC(C)C | CC[CH]CC(C)C + [NH2] | 3.706 |
| H | CC(C)CC(C)N | C[CH]CC(C)C + [NH2] | 3.709 |
| methylthio | CSCC(N)CC(C)C | CSC[CH]CC(C)C + [NH2] | 3.724 |
| formyl | CC(C)CC(N)CC=O | CC(C)C[CH]CC=O + [NH2] | 3.741 |
| dimethylamino | CC(C)CC(N)CN(C)C | CC(C)C[CH]CN(C)C + [NH2] | 3.747 |
| phenyl | CC(C)CC(N)Cc1ccccc1 | CC(C)C[CH]Cc1ccccc1 + [NH2] | 3.750 |
| acetyl | CC(=O)CC(N)CC(C)C | CC(=O)C[CH]CC(C)C + [NH2] | 3.775 |
| carboxy | CC(C)CC(N)CC(=O)O | CC(C)C[CH]CC(=O)O + [NH2] | 3.781 |
| acetamido | CC(=O)NCC(N)CC(C)C | CC(=O)NC[CH]CC(C)C + [NH2] | 3.801 |
| ethynyl | C#CCC(N)CC(C)C | C#CC[CH]CC(C)C + [NH2] | 3.804 |

Proton affinity

| substituent | molecule | product | proton affinity (eV) |
| --- | --- | --- | --- |
| nitro | O=[N+]([O-])c1nc(CO)cs1 | O=[N+]([O-])c1[nH+]c(CO)cs1 | 8.950 |
| fluoro | OCc1csc(F)n1 | OCc1csc(F)[nH+]1 | 9.144 |
| methylsulfonyl | CS(=O)(=O)c1nc(CO)cs1 | CS(=O)(=O)c1[nH+]c(CO)cs1 | 9.285 |
| H | OCc1cscn1 | OCc1csc[nH+]1 | 9.561 |
| methoxycarbonyl | COC(=O)c1nc(CO)cs1 | COC(=O)c1[nH+]c(CO)cs1 | 9.626 |
| acetoxy | CC(=O)Oc1nc(CO)cs1 | CC(=O)Oc1[nH+]c(CO)cs1 | 9.713 |
| vinyl | C=Cc1nc(CO)cs1 | C=Cc1[nH+]c(CO)cs1 | 9.728 |
| methylthio | CSc1nc(CO)cs1 | CSc1[nH+]c(CO)cs1 | 9.753 |
| phenyl | OCc1csc(-c2ccccc2)n1 | OCc1csc(-c2ccccc2)[nH+]1 | 9.843 |
| benzyl | OCc1csc(Cc2ccccc2)n1 | OCc1csc(Cc2ccccc2)[nH+]1 | 9.932 |
| aminomethyl | NCc1nc(CO)cs1 | NCc1[nH+]c(CO)cs1 | 9.951 |
| dimethylamino | CN(C)c1nc(CO)cs1 | CN(C)c1[nH+]c(CO)cs1 | 10.066 |